**Conformers (calculated, isolated molecules, atoms numbered as in the SMILES, hydrogens last, from a machine-learned potential, ±0.4 kJ/mol)**

**C#C[C@H]1C[C@@]1(Cl)O[C@@H](C)NC=O**

conformer	shape	energy above the lowest (kJ/mol)
1	C4-C5-O7-C8 160°; C5-O7-C8-C9 -172°; O7-C8-N10-C11 104°; C8-N10-C11-O12 -172°	0.00
2	C4-C5-O7-C8 163°; C5-O7-C8-C9 -175°; O7-C8-N10-C11 124°; C8-N10-C11-O12 5°	0.66
3	C4-C5-O7-C8 -56°; C5-O7-C8-C9 177°; O7-C8-N10-C11 99°; C8-N10-C11-O12 8°	3.35
4	C4-C5-O7-C8 145°; C5-O7-C8-C9 109°; O7-C8-N10-C11 -83°; C8-N10-C11-O12 166°	11.70
5	C4-C5-O7-C8 150°; C5-O7-C8-C9 113°; O7-C8-N10-C11 157°; C8-N10-C11-O12 9°	12.58

**C#C[C@H]1C[C@]1(NO)B(O)O**

conformer	shape	energy above the lowest (kJ/mol)
1	C4-C5-N6-O7 -54°; C5-N6-O7-H16 -127°; C4-C5-B8-O9 160°; C5-B8-O9-H17 2°; C5-B8-O10-H18 -177°	0.00
2	C4-C5-N6-O7 144°; C5-N6-O7-H16 132°; C4-C5-B8-O9 -55°; C5-B8-O9-H17 176°; C5-B8-O10-H18 -1°	4.01
3	C4-C5-N6-O7 150°; C5-N6-O7-H16 -105°; C4-C5-B8-O9 -60°; C5-B8-O9-H17 -8°; C5-B8-O10-H18 -180°	15.68
4	C4-C5-N6-O7 -70°; C5-N6-O7-H16 -110°; C4-C5-B8-O9 -36°; C5-B8-O9-H17 178°; C5-B8-O10-H18 -180°	24.61
5	C4-C5-N6-O7 -89°; C5-N6-O7-H16 121°; C4-C5-B8-O9 -16°; C5-B8-O9-H17 -176°; C5-B8-O10-H18 180°	26.38

**C#C[C@H]1C[C@]1(O)[Si](C)(C)C**

conformer	shape	energy above the lowest (kJ/mol)
1	C4-C5-O6-H15 73°; C4-C5-Si7-C8 -29°	0.00
2	C4-C5-O6-H15 -70°; C4-C5-Si7-C8 89°	10.87